## Proton affinities of CC(CCC#N)C(N)=O (computed, gas phase, 298.15 K, ±0.5 kcal/mol)

ion formed: atom; proton affinity (kcal/mol)
CC(CCC#N)C(N)=[OH+]: O; 211.0
CC(CCC#[NH+])C(N)=O: N; 194.3